Isomers, computed (isolated molecules, 298.15 K):

**C11H16F3N3O2S (±4 kJ/mol)**

| isomer | relative enthalpy (kJ/mol) |
| --- | --- |
| CC(C)(C)N(O)[C@H]1c2snnc2CC[C@@H]1OC(F)(F)F | 76.6 |
| CC[C@H]1CCCC[C@@H]1S(=O)(=O)c1[nH]nnc1C(F)(F)F | 0.0 |

**C12H14O2 (±1 kJ/mol)**

| isomer | relative enthalpy (kJ/mol) |
| --- | --- |
| CCC(=O)/C=C/[C@H](O)c1ccccc1 | 0.0 |
| CCC(=O)/C=C\[C@H](O)c1ccccc1 | 1.3 |

**C5H10O3 (±0.8 kJ/mol)**

| isomer | relative enthalpy (kJ/mol) |
| --- | --- |
| O[C@H]1CCC[C@@H](O)O1 | 0.0 |
| O[C@H]1CCC[C@H](O)O1 | 2.0 |